Geometry and vibrations, computed (isolated molecules, Å, at the energy minimum):

O=C(O)[C@H]1CO[C@@H](S)C1, C5H8O3S

Harmonic vibrations (cm^-1): 33, 83, 163, 213, 260, 324, 344, 403, 421, 597, 626, 655, 678, 761, 766, 820, 905, 947, 961, 1006, 1036, 1072, 1088, 1119, 1172, 1213, 1249, 1268, 1303, 1319, 1328, 1344, 1392, 1431, 1493, 1519, 1808, 2685, 3024, 3084, 3113, 3131, 3145, 3153, 3764
Zero-point energy: 348.2 kJ/mol
Entropy at 298.15 K (vibrations below 60 cm^-1 counted as 60): 386.6 J/(mol K)
Rotational constants (GHz): 2.326, 1.045, 0.868

17
O=C(O)[C@H]1CO[C@@H](S)C1 C5H8O3S
H 1.43 1.05 -0.71
H -2.89 1.46 -1.23
H -1.06 -1.44 0.05
H -0.64 1.26 1.29
O -0.79 0.87 -1.88
C -1.16 0.94 -0.73
H 0.73 -0.91 -1.90
C -0.35 0.59 0.48
H 2.53 -1.04 0.78
C 1.16 0.60 0.24
C 1.55 -0.87 0.34
S 1.58 -1.73 -1.27
O 0.62 -1.42 1.25
O -2.42 1.31 -0.40
H -1.30 -0.96 1.75
C -0.64 -0.88 0.89
H 1.66 1.15 1.04

Cc1ccc([C@H]2C[C@@H]2c2ccco2)cc1, C14H14O

Harmonic vibrations (cm^-1): 12, 35, 47, 53, 90, 157, 164, 224, 295, 328, 384, 412, 414, 429, 519, 528, 607, 649, 673, 684, 720, 734, 742, 803, 821, 829, 847, 872, 885, 898, 900, 942, 959, 973, 980, 998, 1011, 1032, 1039, 1065, 1070, 1098, 1107, 1126, 1138, 1183, 1201, 1206, 1235, 1245, 1247, 1288, 1312, 1338, 1353, 1418, 1420, 1422, 1449, 1493, 1497, 1504, 1558, 1562, 1621, 1650, 1668, 3038, 3104, 3126, 3145, 3162, 3166, 3171, 3179, 3182, 3184, 3242, 3258, 3269, 3294
Zero-point energy: 632.1 kJ/mol
Entropy at 298.15 K (vibrations below 60 cm^-1 counted as 60): 483.1 J/(mol K)
Rotational constants (GHz): 1.982, 0.244, 0.241

29
Cc1ccc([C@H]2C[C@@H]2c2ccco2)cc1 C14H14O
H -2.81 -3.62 -3.30
C 0.51 -0.07 0.79
C 3.70 2.28 2.53
H -2.42 0.69 -3.39
C -2.43 -0.35 -3.11
C -1.97 -0.85 0.68
C -1.64 -0.23 -0.65
H -2.19 -0.19 1.50
H -2.53 -1.78 0.66
H 3.78 2.09 3.60
C 1.28 1.92 1.94
H 4.67 2.05 2.08
C -2.80 -1.47 -3.93
C 2.86 0.24 1.32
C 2.60 1.47 1.91
C 0.25 1.16 1.39
H 1.05 2.88 2.39
H -0.76 1.55 1.43
C -0.55 -0.89 0.17
H 3.52 3.35 2.41
C 1.83 -0.52 0.77
C -2.66 -2.57 -3.14
H 3.88 -0.13 1.28
H -3.12 -1.46 -4.95
H -0.23 -1.85 -0.21
H -1.60 0.85 -0.69
O -2.23 -2.21 -1.89
C -2.10 -0.85 -1.89
H 2.06 -1.47 0.30

CCN(C=O)Cc1ccccc1, C10H13NO

Harmonic vibrations (cm^-1): 19, 34, 64, 84, 171, 214, 234, 257, 329, 381, 410, 412, 437, 492, 614, 628, 649, 714, 755, 797, 832, 864, 867, 938, 969, 993, 998, 1010, 1018, 1026, 1050, 1102, 1107, 1133, 1173, 1198, 1201, 1235, 1294, 1309, 1340, 1363, 1383, 1402, 1420, 1428, 1472, 1484, 1491, 1497, 1504, 1514, 1533, 1634, 1654, 1739, 2985, 3036, 3046, 3066, 3091, 3125, 3128, 3131, 3166, 3179, 3188, 3197, 3208
Zero-point energy: 558.8 kJ/mol
Entropy at 298.15 K (vibrations below 60 cm^-1 counted as 60): 445.9 J/(mol K)
Rotational constants (GHz): 1.494, 0.639, 0.496

25
CCN(C=O)Cc1ccccc1 C10H13NO
H -4.25 1.29 0.91
C -1.79 -0.57 -0.50
C 1.67 0.56 -1.08
N 1.59 -0.16 0.17
C -0.83 -0.48 0.50
H 0.51 -1.81 -0.52
H -1.58 -1.14 -1.40
H 2.22 0.30 -3.15
H -0.36 0.33 2.43
C 2.17 -0.29 -2.24
H 3.17 -0.68 -2.02
O 2.27 -0.32 2.35
H 0.69 0.98 -1.31
C -3.30 0.79 0.79
C -2.34 0.89 1.79
H -3.76 -0.01 -1.14
H 2.35 1.41 -0.92
C -3.02 0.06 -0.36
H 0.77 -1.71 1.23
H -2.55 1.45 2.69
C -1.11 0.26 1.65
H 1.51 -1.13 -2.42
C 2.36 0.17 1.23
C 0.52 -1.14 0.34
H 3.10 0.94 0.98

CSCC[C@H](C)C(N)=O, C6H13NOS

Harmonic vibrations (cm^-1): 46, 64, 76, 139, 149, 199, 223, 252, 276, 288, 318, 414, 450, 504, 606, 613, 673, 740, 750, 777, 836, 912, 948, 976, 1009, 1025, 1080, 1103, 1132, 1149, 1192, 1252, 1293, 1315, 1337, 1359, 1380, 1412, 1438, 1469, 1478, 1485, 1496, 1500, 1513, 1631, 1764, 3036, 3042, 3043, 3050, 3056, 3082, 3104, 3118, 3128, 3135, 3147, 3573, 3710
Zero-point energy: 498.0 kJ/mol
Entropy at 298.15 K (vibrations below 60 cm^-1 counted as 60): 438.1 J/(mol K)
Rotational constants (GHz): 2.116, 0.870, 0.747

22
CSCC[C@H](C)C(N)=O C6H13NOS
C 0.28 0.96 -1.35
H -0.17 -1.09 0.54
N 2.30 -0.96 0.57
C -1.57 -0.86 -2.33
C 1.55 -0.01 1.19
H -2.00 -1.01 -1.34
H 3.29 -0.83 0.57
H -0.20 1.95 0.48
H -0.39 -0.79 3.00
H -0.14 1.73 -1.99
H -2.04 -0.00 -2.81
H 1.35 1.16 -1.24
H -0.41 0.96 2.79
S 0.21 -0.62 -2.23
C -0.67 0.02 2.32
H 1.88 -1.51 -0.16
C 0.05 -0.12 0.98
H -1.48 0.91 -0.11
O 2.05 0.87 1.87
C -0.40 0.98 0.02
H -1.74 -1.74 -2.93
H -1.75 -0.01 2.17

FC(F)(F)[C@H]1C[N@]1C(F)(F)F, C4H3F6N

Harmonic vibrations (cm^-1): 43, 74, 102, 155, 232, 291, 324, 411, 428, 468, 540, 552, 603, 628, 661, 683, 815, 823, 964, 982, 1028, 1105, 1146, 1155, 1195, 1218, 1218, 1244, 1273, 1323, 1341, 1482, 1526, 3157, 3195, 3261
Zero-point energy: 213.2 kJ/mol
Entropy at 298.15 K (vibrations below 60 cm^-1 counted as 60): 406.4 J/(mol K)
Rotational constants (GHz): 2.262, 0.646, 0.615

14
FC(F)(F)[C@H]1C[N@]1C(F)(F)F C4H3F6N
H -1.49 1.11 -0.83
F 1.61 -2.07 -0.02
F -0.46 -2.41 0.46
C 0.44 1.60 0.88
C 0.11 -0.35 -0.53
H 0.74 0.14 -1.27
C -1.23 0.22 -0.27
F 1.67 1.46 1.35
H -2.04 -0.43 0.03
F 0.18 -2.41 -1.60
C 0.36 -1.83 -0.41
N -0.15 0.33 0.72
F -0.27 2.32 1.74
F 0.53 2.32 -0.25

FC(F)(F)[C@H]1C[N@@]1C(F)(F)F, C4H3F6N

Harmonic vibrations (cm^-1): 56, 66, 133, 180, 214, 292, 325, 390, 451, 492, 528, 553, 591, 622, 640, 720, 782, 807, 962, 982, 1037, 1110, 1145, 1174, 1188, 1192, 1215, 1235, 1270, 1306, 1397, 1462, 1524, 3148, 3191, 3251
Zero-point energy: 213.1 kJ/mol
Entropy at 298.15 K (vibrations below 60 cm^-1 counted as 60): 403.2 J/(mol K)
Rotational constants (GHz): 2.103, 0.825, 0.759

14
FC(F)(F)[C@H]1C[N@@]1C(F)(F)F C4H3F6N
F 1.32 -1.41 -0.08
H -0.10 -0.27 -1.77
F 1.61 1.13 -0.73
F 0.55 2.74 0.22
F 1.33 1.12 1.40
C -0.60 0.76 0.10
C 0.75 1.42 0.24
C -0.92 -0.07 -1.10
F -0.29 -2.82 0.13
H -1.91 -0.03 -1.53
H -1.38 1.36 0.55
C 0.14 -1.62 0.52
N -0.86 -0.67 0.23
F 0.36 -1.65 1.83